# Calculated electron affinities of radicals (isolated molecules, 298.15 K, ±0.5 kcal/mol)

radical,anion,electron affinity (kcal/mol)
[NH]N1C=CNC=C1,[NH-]N1C=CNC=C1,6.4
NN1C=C[N]C=C1,NN1C=C[N-]C=C1,20.7
[NH]C(=O)CC(=O)C(O)S,[NH-]C(=O)CC(=O)C(O)S,88.4
NC(=O)[CH]C(=O)C(O)S,NC(=O)[CH-]C(=O)C(O)S,72.3
NC(=O)CC(=O)[C](O)S,NC(=O)CC(=O)[C-](O)S,50.0
NC(=O)CC(=O)C(O)[S],NC(=O)CC(=O)C(O)[S-],71.6
CC[N]C(=O)NCc1ccccc1,CC[N-]C(=O)NCc1ccccc1,58.4
CCNC(=O)[N]Cc1ccccc1,CCNC(=O)[N-]Cc1ccccc1,59.0
[NH]Nc1cccc(N)c1,[NH-]Nc1cccc(N)c1,12.4
N[N]c1cccc(N)c1,N[N-]c1cccc(N)c1,26.2
[NH]c1cccc(NN)c1,[NH-]c1cccc(NN)c1,39.2